## Electron affinities of radicals, calculated (isolated molecules, 298.15 K, machine-learned potential, ±0.5 kcal/mol)

radical,anion,electron affinity (kcal/mol)
CC[C]1CC(C2CC2)CCC1=O,CC[C-]1CC(C2CC2)CCC1=O,35.9
CCC1CC(C2CC2)C[CH]C1=O,CCC1CC(C2CC2)C[CH-]C1=O,38.0
CC[C]1CC(CO)CCC1=O,CC[C-]1CC(CO)CCC1=O,39.3
CC[C]1CC(C=O)CCC1=O,CC[C-]1CC(C=O)CCC1=O,41.9
CCC1CC(CO)C[CH]C1=O,CCC1CC(CO)C[CH-]C1=O,42.0
CCC1CC(C=O)C[CH]C1=O,CCC1CC(C=O)C[CH-]C1=O,45.1
CCC1C[C](C=O)CCC1=O,CCC1C[C-](C=O)CCC1=O,46.8
CCC1CC(C[O])CCC1=O,CCC1CC(C[O-])CCC1=O,53.3